Bond lengths and angles of CN(C)COc1c(N)cc(CO)c2c(Cl)ccc(S(C)(=O)=O)c12, calculated (gas phase, atoms numbered as in the SMILES, hydrogens last)

bond,length (Å)
C1-N2,1.456
N2-C3,1.458
N2-C4,1.451
C4-O5,1.424
O5-C6,1.373
C6:C7,1.383
C7-N8,1.371
C7:C9,1.407
C9:C10,1.369
C10-C11,1.516
C11-O12,1.418
C10:C13,1.436
C13:C14,1.425
C14-Cl15,1.741
C14:C16,1.369
C16:C17,1.396
C17:C18,1.374
C18-S19,1.802
S19-C20,1.767
S19=O21,1.437
S19=O22,1.433
C18:C23,1.441
C23:C6,1.417
C23:C13,1.449

angle,value (degrees)
C1-N2-C3,110.5
C1-N2-C4,109.3
C3-N2-C4,110.3
N2-C4-O5,109.6
C4-O5-C6,115.8
O5-C6-C7,118.0
O5-C6-C23,119.7
C7-C6-C23,122.3
C6-C7-N8,121.5
C6-C7-C9,117.9
N8-C7-C9,120.5
C7-C9-C10,123.3
C9-C10-C11,114.4
C9-C10-C13,119.3